## Bonds broken and formed, computed (gas phase, 298.15 K, bond dissociation enthalpies in kcal/mol, machine-learned potential, ±0.5 kcal/mol)

O=CC=CC=CBr + hydrogen, [H][H] -> hydrogen bromide, Br + C=CC=CC=O: ΔH -14.1 kcal/mol
  broken: Br-C in O=CC=CC=CBr 81.0, H-H in hydrogen, [H][H] 104.1
  formed: Br-H in hydrogen bromide, Br 87.2, C-H in C=CC=CC=O 112.0

O=CC=CC=CC(F)F + hydrogen, [H][H] -> FCF + C=CC=CC=O: ΔH -4.4 kcal/mol
  broken: C-C in O=CC=CC=CC(F)F 105.1, H-H in hydrogen, [H][H] 104.1
  formed: C-H in FCF 101.6, C-H in C=CC=CC=O 112.0

O=CC=CC=CC=O + methane, C -> CC=CC=O + acrolein, C=CC=O: ΔH 7.9 kcal/mol
  broken: C-C in O=CC=CC=CC=O 118.8, C-H in methane, C 104.7
  formed: C-C in CC=CC=O 103.7, C-H in acrolein, C=CC=O 111.9

C=C(C)C=CC=CN + hydrogen, [H][H] -> methane, C + C=CC=CC=CN: ΔH -9.6 kcal/mol
  broken: C-C in C=C(C)C=CC=CN 86.1, H-H in hydrogen, [H][H] 104.1
  formed: C-H in methane, C 104.7, C-H in C=CC=CC=CN 95.1

CS(=O)(=O)C=CC=CN + hydrogen peroxide, OO -> NC=CO + CS(=O)(=O)C=CO: ΔH -53.8 kcal/mol
  broken: C-C in CS(=O)(=O)C=CC=CN 121.7, O-O in hydrogen peroxide, OO 50.1
  formed: C-O in NC=CO 109.4, C-O in CS(=O)(=O)C=CO 116.2

CSC=CC=CN + hydrogen sulfide, S -> CSC=CS + C=CN: ΔH 8.8 kcal/mol
  broken: C-C in CSC=CC=CN 118.9, S-H in hydrogen sulfide, S 90.9
  formed: C-S in CSC=CS 88.2, C-H in C=CN 112.8